**Effects of one substituent, calculated (isolated molecules, 298.15 K, ±0.02 eV)**

Bond dissociation enthalpy

| substituent | molecule | product | bond dissociation enthalpy (eV) |
| --- | --- | --- | --- |
| phenyl | FC(F)(F)CCCc1ccccc1 | [CH2]CC(F)(F)F + [CH2]c1ccccc1 | 3.404 |
| amino | NCCCC(F)(F)F | [CH2]N + [CH2]CC(F)(F)F | 3.623 |
| mercapto | FC(F)(F)CCCS | [CH2]CC(F)(F)F + [CH2]S | 3.644 |
| carboxy | O=C(O)CCCC(F)(F)F | [CH2]C(=O)O + [CH2]CC(F)(F)F | 3.765 |
| acetoxy | CC(=O)OCCCC(F)(F)F | [CH2]OC(C)=O + [CH2]CC(F)(F)F | 3.915 |

| substituent | molecule | product | bond dissociation enthalpy (eV) |
| --- | --- | --- | --- |
| isopropyl | CC(C)CSCS(C)(=O)=O | CC(C)CS[CH]S(C)(=O)=O + [H] | 3.987 |
| carbamoyl | CS(=O)(=O)CSCC(N)=O | CS(=O)(=O)[CH]SCC(N)=O + [H] | 4.043 |
| aminomethyl | CS(=O)(=O)CSCCN | CS(=O)(=O)[CH]SCCN + [H] | 4.059 |
| mercapto | CS(=O)(=O)CSCS | CS(=O)(=O)[CH]SCS + [H] | 4.083 |
| ethynyl | C#CCSCS(C)(=O)=O | C#CCS[CH]S(C)(=O)=O + [H] | 4.097 |

Deprotonation enthalpy

| substituent | molecule | product | deprotonation enthalpy (eV) |
| --- | --- | --- | --- |
| trifluoromethyl | CC(=O)NCNC(=O)OCC(F)(F)F | CC(=O)NC[N-]C(=O)OCC(F)(F)F | 14.925 |
| acetyl | CC(=O)COC(=O)NCNC(C)=O | CC(=O)COC(=O)[N-]CNC(C)=O | 14.965 |
| methylthio | CSCOC(=O)NCNC(C)=O | CSCOC(=O)[N-]CNC(C)=O | 15.070 |
| ethynyl | C#CCOC(=O)NCNC(C)=O | C#CCOC(=O)[N-]CNC(C)=O | 15.159 |
| methoxy | COCOC(=O)NCNC(C)=O | COCOC(=O)[N-]CNC(C)=O | 15.169 |